# Conformers, computed (gas phase, atoms numbered as in the SMILES, hydrogens last, machine-learned potential, ±0.1 kcal/mol)

## CS(=O)(=O)CN(C=O)Cc1ccc(Cl)cc1

conformer	shape	ΔE (kcal/mol)
1	C1-S2-C5-N6 66°; S2-C5-N6-C7 -99°; C5-N6-C7-O8 3°; C5-N6-C9-C10 56°; N6-C9-C10-C11 -109°	0.00
2	C1-S2-C5-N6 -66°; S2-C5-N6-C7 99°; C5-N6-C7-O8 -4°; C5-N6-C9-C10 -58°; N6-C9-C10-C11 -68°	0.01
3	C1-S2-C5-N6 66°; S2-C5-N6-C7 -100°; C5-N6-C7-O8 6°; C5-N6-C9-C10 -143°; N6-C9-C10-C11 68°	1.65
4	C1-S2-C5-N6 58°; S2-C5-N6-C7 -111°; C5-N6-C7-O8 -176°; C5-N6-C9-C10 60°; N6-C9-C10-C11 -108°	2.07

## C[S@](=O)CN(C=O)CB(O)O

conformer	shape	ΔE (kcal/mol)
1	C1-S2-C4-N5 175°; S2-C4-N5-C6 90°; C4-N5-C6-O7 0°; C4-N5-C8-B9 114°; N5-C8-B9-O10 123°; hydrogen bond O11-H···O3 1.76 Å	0.00
2	C1-S2-C4-N5 177°; S2-C4-N5-C6 -88°; C4-N5-C6-O7 170°; C4-N5-C8-B9 -102°; N5-C8-B9-O10 -53°; hydrogen bond O10-H···O7 1.88 Å	2.35
3	C1-S2-C4-N5 178°; S2-C4-N5-C6 98°; C4-N5-C6-O7 179°; C4-N5-C8-B9 -113°; N5-C8-B9-O10 -55°; hydrogen bond O10-H···O7 1.86 Å	3.35
4	C1-S2-C4-N5 -64°; S2-C4-N5-C6 109°; C4-N5-C6-O7 -178°; C4-N5-C8-B9 134°; N5-C8-B9-O10 -51°	4.09
5	C1-S2-C4-N5 175°; S2-C4-N5-C6 100°; C4-N5-C6-O7 4°; C4-N5-C8-B9 86°; N5-C8-B9-O10 -157°	4.34

## C[S@](=O)CN(C=O)CC1CCC1

conformer	shape	ΔE (kcal/mol)
1	C1-S2-C4-N5 48°; S2-C4-N5-C6 -100°; C4-N5-C6-O7 6°; C4-N5-C8-C9 -94°; N5-C8-C9-C10 -69°	0.00
2	C1-S2-C4-N5 48°; S2-C4-N5-C6 -99°; C4-N5-C6-O7 6°; C4-N5-C8-C9 -90°; N5-C8-C9-C10 -172°	0.01
3	C1-S2-C4-N5 56°; S2-C4-N5-C6 -102°; C4-N5-C6-O7 3°; C4-N5-C8-C9 72°; N5-C8-C9-C10 70°	0.33
4	C1-S2-C4-N5 -178°; S2-C4-N5-C6 98°; C4-N5-C6-O7 1°; C4-N5-C8-C9 -67°; N5-C8-C9-C10 79°	1.31
5	C1-S2-C4-N5 -180°; S2-C4-N5-C6 94°; C4-N5-C6-O7 1°; C4-N5-C8-C9 -75°; N5-C8-C9-C10 -169°	1.68

## C[S@](=O)CN(C=O)CCCO

conformer	shape	ΔE (kcal/mol)
1	C1-S2-C4-N5 53°; S2-C4-N5-C6 -95°; C4-N5-C6-O7 6°; C4-N5-C8-C9 -73°; N5-C8-C9-C10 -68°; hydrogen bond O11-H···O3 1.85 Å	0.00
2	C1-S2-C4-N5 46°; S2-C4-N5-C6 -96°; C4-N5-C6-O7 8°; C4-N5-C8-C9 -77°; N5-C8-C9-C10 111°; hydrogen bond O11-H···O3 1.83 Å	0.81
3	C1-S2-C4-N5 172°; S2-C4-N5-C6 -84°; C4-N5-C6-O7 173°; C4-N5-C8-C9 -80°; N5-C8-C9-C10 -61°; hydrogen bond O11-H···O7 1.95 Å	1.91
4	C1-S2-C4-N5 -70°; S2-C4-N5-C6 107°; C4-N5-C6-O7 179°; C4-N5-C8-C9 -85°; N5-C8-C9-C10 -63°; hydrogen bond O11-H···O7 1.97 Å	2.68
5	C1-S2-C4-N5 178°; S2-C4-N5-C6 98°; C4-N5-C6-O7 179°; C4-N5-C8-C9 -87°; N5-C8-C9-C10 -62°; hydrogen bond O11-H···O7 1.96 Å	2.82